**Calculated geometry (gas phase, Å, at the energy minimum)**

23
C10H8F3NO
C -0.3968 0.6382 0.0151
H -1.4367 0.1437 -1.7977
H 1.6226 2.6222 1.9120
H 1.6200 -1.6831 -2.8968
O 1.1633 1.1408 -2.8636
N 0.9946 -1.1457 -2.3196
C -0.0795 -1.5532 -1.4265
F -0.6476 -2.5934 0.5834
C -1.4397 0.4845 0.9306
H 1.5090 1.5655 -0.3365
C -0.2699 1.8332 2.5056
C -0.4756 -0.0424 -1.3204
C 0.6874 0.1900 -2.3080
C 0.4156 -2.2220 -0.1720
H -2.3010 -0.1139 0.6653
F -0.2095 2.4122 3.7144
H -2.1817 0.9646 2.9027
C 0.7774 2.0154 1.6238
C -1.3840 1.0777 2.1841
H -0.8373 -2.1889 -1.8853
F 1.0860 -3.3563 -0.5126
C 0.7068 1.4116 0.3720
H 1.0767 -1.6008 0.4298
SMILES: O=C1N[C@@H](C(F)F)[C@H]1c1ccc(F)cc1

20
C7H8F3NO
H -0.0262 1.2101 0.3986
F -2.2572 0.8076 -1.3928
H 0.9377 1.3533 -1.8621
C 1.5730 0.5069 -1.6456
C 2.4738 0.5964 -0.4463
H 1.9313 -0.0266 -2.5113
C -2.4226 0.2380 -0.1886
H 3.4413 0.1233 -0.5020
H -1.1747 -1.4418 -0.5484
C -1.1544 -1.0639 1.6435
H 1.4308 -1.3579 -0.4538
O -1.8402 -1.7060 2.3870
F -3.5519 -0.4652 -0.2292
C 1.2601 -0.2900 -0.4117
N 0.0439 -0.4249 1.7779
H 2.4429 1.5065 0.1353
C 0.0896 0.1241 0.4166
H 0.6404 -0.2991 2.5783
F -2.5920 1.2313 0.6925
C -1.2457 -0.6222 0.1622
SMILES: O=C1N[C@@H](C2CC2)[C@@H]1C(F)(F)F

24
C9H13NO
C -1.1809 -2.3187 1.8181
H 1.1937 3.5034 0.4667
C 0.1009 -2.5167 1.0554
H -0.4478 -0.3384 -2.7034
N -0.5777 -0.2725 -1.7076
H 1.1859 -0.0826 -0.5124
H 2.2311 1.7558 -1.8750
C 0.3233 1.8583 -0.7484
C 0.2009 0.3736 -0.6441
H -1.4747 0.5910 0.7787
H -0.6172 2.3850 -0.8461
C -0.3523 -1.1304 1.4214
H -2.0993 -2.4768 1.2730
C 1.4101 2.5404 0.0320
H 0.9509 -2.9238 1.5808
H 1.3576 3.3455 -2.0406
C -1.5046 -0.8359 -0.8791
O -2.4459 -1.5609 -1.0785
C 1.5070 2.4453 -1.4654
H 0.1997 -0.6477 2.2176
H -1.1983 -2.5936 2.8612
H 2.0686 1.9142 0.6164
C -0.8457 -0.1954 0.3583
H 0.0146 -2.8190 0.0213
SMILES: O=C1N[C@@H](C2CC2)[C@@H]1C1CC1